**Geometry (calculated, gas phase, Å, at the energy minimum)**

C(=N/[C@H]1CCCCN1)/[C@H]1CCc2ncnnc2C1, C13H19N5

Rotational constants (GHz): 1.019, 0.177, 0.175

37
C13H19N5
H 1.37 3.57 5.37
H -0.45 -1.06 2.81
C -1.71 -0.86 0.30
H -2.61 -1.15 0.83
N 0.62 3.18 3.49
H -1.37 -1.74 -3.24
C -0.83 0.13 1.02
H 2.57 -2.73 -2.25
H -1.95 -0.16 2.83
C 0.04 2.25 2.75
C -0.29 2.56 1.32
H 1.01 -2.11 -0.38
N 0.07 0.72 4.57
C 1.85 -1.93 -2.38
H 0.21 0.01 0.70
H 2.37 -1.00 -2.13
N -1.56 -1.36 -0.86
C -0.90 -0.11 2.53
H 0.65 2.56 0.76
H 0.06 -0.06 -1.37
H 0.75 0.21 -3.76
C 0.67 -2.12 -1.42
C 0.90 2.83 4.74
C -0.24 0.99 3.31
H -0.11 -0.74 -4.96
N 0.65 1.66 5.32
N -0.82 -0.91 -3.02
C -0.38 -1.03 -1.64
C -1.26 1.57 0.71
H 0.93 -2.81 -4.11
C 1.36 -1.85 -3.82
H 0.20 -3.09 -1.60
C 0.29 -0.77 -3.95
H -0.67 3.58 1.27
H 2.19 -1.65 -4.50
H -2.27 1.72 1.11
H -1.32 1.72 -0.37

C(=N\[C@H]1CCCCN1)/[C@H]1CCc2ncnnc2C1, C13H19N5

Rotational constants (GHz): 0.680, 0.266, 0.234

37
C13H19N5
H -1.30 -1.32 -1.80
C 3.31 -0.57 -0.44
H -0.55 1.53 -1.87
H 3.61 -1.61 -0.34
C -2.32 -1.71 -0.01
N -2.41 -1.14 2.30
C -0.87 1.18 -0.88
H 3.93 -0.05 1.55
N -2.22 -2.43 2.59
H -2.79 2.07 -0.88
H -3.78 0.88 0.92
C -2.46 -0.77 1.03
H 1.82 1.50 1.66
C 1.37 0.88 -0.33
H 3.83 2.16 -0.56
N -2.13 -2.99 0.28
C -2.72 0.68 0.76
H -4.02 0.04 -1.52
C 2.08 1.82 0.64
C -2.36 1.09 -0.67
H 4.09 2.39 1.16
H -1.94 -4.31 1.86
C -2.34 -1.31 -1.45
H -2.76 0.40 -2.69
N -0.04 0.82 0.00
H 1.52 1.24 -1.36
C -2.09 -3.28 1.58
C -2.94 0.08 -1.66
H 1.59 -0.89 0.61
H 1.70 2.83 0.51
H -2.87 -2.07 -2.02
H -2.16 1.27 1.49
N 1.86 -0.49 -0.28
H 5.15 0.27 0.32
H 3.54 -0.27 -1.47
C 3.59 1.76 0.43
C 4.08 0.32 0.53

C(=N\[C@H]1CCCCN1)/c1cccs1, C10H14N2S

Rotational constants (GHz): 2.281, 0.289, 0.271

27
C10H14N2S
H -1.31 2.59 -2.06
H -1.28 -0.20 -3.29
H 0.73 -0.78 -1.72
H 0.92 1.91 -3.15
C 1.63 -1.78 4.50
H -2.67 1.47 -2.13
H 1.07 0.33 -3.91
C -0.33 -1.91 3.29
H 2.38 -1.93 5.25
S 1.94 -0.74 3.18
C -0.05 -0.41 1.28
C -0.93 0.84 -3.25
H 0.00 -3.03 5.17
H -1.66 1.30 -0.04
N -1.18 0.86 -0.82
H 0.57 2.02 -0.58
H -1.05 -0.67 0.93
H -1.33 -2.23 3.04
C 0.26 0.97 -0.60
H 2.06 0.37 -1.59
C -1.59 1.52 -2.06
H -1.24 1.33 -4.17
C 0.38 -1.04 2.51
N 0.71 0.39 0.64
C 0.99 0.28 -1.75
C 0.58 0.88 -3.10
C 0.39 -2.34 4.43